Computed positions (Å) and forces (eV/Å, ±0.009), distorted molecules. Atoms in the order of the SMILES, hydrogens last

**C=NOC(=O)C[C@@H]1CO1**

Energy above the relaxed shape: 0.169 eV

atom	x (Å)	y (Å)	z (Å)	Fx (eV/Å)	Fy (eV/Å)	Fz (eV/Å)
C1	1.793	-2.033	-2.266	-0.767	-2.423	-0.593
N2	0.993	-1.396	-1.512	-0.038	-0.171	-0.057
O3	1.518	-0.110	-1.263	0.047	0.029	-0.012
C4	0.719	0.666	-0.462	0.011	0.014	-0.006
O5	1.112	1.767	-0.208	-0.009	-0.018	-0.002
C6	-0.576	0.077	0.023	0.005	-0.008	0.021
C7	-1.302	1.056	0.898	-0.035	0.006	0.016
C8	-1.165	1.009	2.348	-0.016	-0.002	-0.008
O9	-2.333	0.483	1.704	0.030	0.022	-0.002
H10	1.468	-3.138	-2.553	0.767	2.645	0.692
H11	2.719	-1.603	-2.630	-0.003	-0.078	-0.033
H12	-1.184	-0.204	-0.837	-0.003	-0.002	-0.007
H13	-0.383	-0.847	0.566	0.002	0.008	-0.008
H14	-1.564	2.003	0.444	0.006	-0.010	0.001
H15	-0.518	0.263	2.791	0.006	-0.005	0.006
H16	-1.328	1.906	2.930	-0.003	-0.009	-0.007

Bond to hydrogen, length, relaxed length, force on H away from its neighbour:
C1–H10 1.187 1.079 -2.840
C1–H11 1.084 1.084 -0.022
C6–H12 1.090 1.090 0.008
C6–H13 1.089 1.089 -0.010
C7–H14 1.082 1.082 -0.011
C8–H15 1.082 1.082 0.009
C8–H16 1.082 1.082 -0.011

**C=C(C)/N=C/C=C/SC**

Energy above the relaxed shape: 10.843 eV

atom	x (Å)	y (Å)	z (Å)	Fx (eV/Å)	Fy (eV/Å)	Fz (eV/Å)
C1	-2.656	1.153	-1.422	10.371	6.280	1.237
C2	-1.131	1.884	-1.313	-11.698	-8.891	3.637
C3	-1.065	2.741	-2.314	10.125	4.780	3.159
N4	-0.459	1.448	-0.223	-2.316	16.716	-3.428
C5	-0.170	0.382	-0.014	3.205	-13.762	1.318
C6	0.707	0.107	1.090	-0.284	-3.861	-0.007
C7	1.027	-1.225	1.276	3.164	5.050	4.782
S8	2.367	-1.820	2.812	-2.357	12.673	0.096
C9	2.291	-3.257	2.423	-4.718	-12.354	-9.677
H10	-3.178	1.404	-2.178	-3.673	1.608	-4.953
H11	-2.704	0.401	-0.866	-1.249	-6.094	4.751
H12	-0.154	2.468	-2.828	0.706	1.051	-0.743
H13	-1.051	3.800	-1.856	1.625	-0.614	-0.229
H14	-1.697	3.041	-2.894	-8.188	0.961	-6.619
H15	-0.523	-0.358	-0.755	0.471	-0.822	0.450
H16	0.907	1.043	1.578	0.756	-0.383	0.863
H17	0.791	-2.041	0.732	-0.895	-2.358	-1.743
H18	2.651	-3.632	1.232	-0.255	1.129	3.087
H19	2.787	-3.785	3.074	3.041	-3.340	3.233
H20	1.212	-3.955	2.330	2.169	2.231	0.783

Bond to hydrogen, length, relaxed length, force on H away from its neighbour:
C1–H10 0.952 1.080 6.369
C1–H11 0.936 1.080 7.778
C3–H12 1.081 1.090 0.683
C3–H13 1.154 1.089 -0.635
C3–H14 0.909 1.087 10.236
C5–H15 1.105 1.096 0.098
C6–H16 1.074 1.083 0.199
C7–H17 1.009 1.085 3.057
C9–H18 1.300 1.088 -3.226
C9–H19 0.974 1.087 5.520
C9–H20 1.288 1.087 -3.082

**CC#Cc1cccc(/C=C\C2CCC2)c1**

Energy above the relaxed shape: 0.149 eV

atom	x (Å)	y (Å)	z (Å)	Fx (eV/Å)	Fy (eV/Å)	Fz (eV/Å)
C1	-1.424	3.818	-2.987	0.000	0.010	0.053
C2	-0.595	3.195	-1.960	-0.043	0.037	-0.063
C3	0.091	2.678	-1.112	0.034	-0.029	0.046
C4	0.898	2.051	-0.109	0.003	-0.015	0.002
C5	1.613	2.819	0.815	0.009	0.001	0.011
C6	2.408	2.193	1.767	-0.007	0.010	-0.018
C7	2.488	0.808	1.813	-0.011	-0.020	-0.009
C8	1.761	0.019	0.915	0.009	-0.011	0.006
C9	1.861	-1.447	0.993	-0.020	0.015	-0.006
C10	0.865	-2.329	0.817	0.005	-0.002	0.009
C11	-0.569	-2.032	0.562	-0.046	0.038	0.007
C12	-1.181	-2.375	-0.824	-0.017	0.020	-0.008
C13	-2.477	-2.793	-0.097	0.016	0.053	0.010
C14	-1.632	-2.974	1.182	-1.263	3.293	-0.196
C15	0.983	0.656	-0.052	0.006	0.009	-0.002
H16	-2.444	3.441	-2.939	-0.004	0.000	-0.004
H17	-1.454	4.898	-2.854	0.003	-0.010	-0.003
H18	-1.031	3.608	-3.979	0.012	-0.006	-0.026
H19	1.551	3.897	0.771	-0.006	0.002	-0.002
H20	2.968	2.788	2.473	0.004	0.010	0.006
H21	3.109	0.326	2.556	0.005	-0.002	0.004
H22	2.842	-1.834	1.241	0.014	-0.007	0.001
H23	1.116	-3.382	0.892	0.006	-0.007	0.003
H24	-0.806	-1.000	0.814	0.005	0.027	-0.004
H25	-1.231	-1.578	-1.564	0.006	-0.013	0.004
H26	-0.677	-3.238	-1.259	0.004	-0.004	-0.009
H27	-3.022	-3.654	-0.476	0.000	-0.015	-0.005
H28	-3.159	-1.951	0.000	-0.016	0.007	-0.015
H29	-2.065	-2.689	2.138	-0.020	0.067	-0.019
H30	-1.275	-3.909	1.247	1.324	-3.457	0.229
H31	0.456	0.070	-0.792	-0.009	-0.002	-0.002

Bond to hydrogen, length, relaxed length, force on H away from its neighbour:
C1–H16 1.089 1.089 0.004
C1–H17 1.089 1.089 -0.010
C1–H18 1.087 1.087 0.029
C5–H19 1.081 1.081 0.002
C6–H20 1.080 1.080 0.012
C7–H21 1.082 1.082 0.007
C9–H22 1.083 1.083 0.015
C10–H23 1.085 1.085 0.008
C11–H24 1.088 1.088 0.024
C12–H25 1.089 1.089 -0.013
C12–H26 1.090 1.090 0.009
C13–H27 1.087 1.087 0.014
C13–H28 1.088 1.088 0.014
C14–H29 1.087 1.087 0.009
C14–H30 1.003 1.090 3.709
C15–H31 1.081 1.081 0.007